Electron affinities of radicals, calculated (isolated molecules, 298.15 K, ±0.02 eV)

radical: anion; electron affinity (eV)
- C[Si](C)(C)C1[N]C1Cc1ccccc1: C[Si](C)(C)C1[N-]C1Cc1ccccc1; 1.222
- C[Si](C)(C)C1[N]C1c1ccccc1: C[Si](C)(C)C1[N-]C1c1ccccc1; 1.387
- C[Si](C)(C)C1N[C]1C(N)=O: C[Si](C)(C)C1N[C-]1C(N)=O; 1.568
- C[Si](C)(C)C1[N]C1C(N)=O: C[Si](C)(C)C1[N-]C1C(N)=O; 1.729
- C[Si](C)(C)C1NC1C([NH])=O: C[Si](C)(C)C1NC1C([NH-])=O; 3.378